Electron affinities of radicals, calculated (isolated molecules, 298.15 K, ±0.02 eV)

| radical | anion | electron affinity (eV) |
| --- | --- | --- |
| CCc1cc(C[NH])cc(SC)c1 | CCc1cc(C[NH-])cc(SC)c1 | 1.145 |
| [C]#CC(O)CC | [C-]#CC(O)CC | 3.284 |
| C#CC([O])CC | C#CC([O-])CC | 2.291 |
| [C]#CC1CCOC(C#C)C1C(F)F | [C-]#CC1CCOC(C#C)C1C(F)F | 3.400 |
| [C]#CC1OCCC(C#C)C1C(F)F | [C-]#CC1OCCC(C#C)C1C(F)F | 3.466 |
| [O]CCC1COCc2c1ccc(B(O)O)c2O | [O-]CCC1COCc2c1ccc(B(O)O)c2O | 2.090 |
| [O]B(O)c1ccc2c(c1O)COCC2CCO | [O-]B(O)c1ccc2c(c1O)COCC2CCO | 3.782 |
| [O]c1c(B(O)O)ccc2c1COCC2CCO | [O-]c1c(B(O)O)ccc2c1COCC2CCO | 2.167 |
| O=C([CH]CCO)OCC(F)F | O=C([CH-]CCO)OCC(F)F | 2.422 |
| [O]CCCC(=O)OCC(F)F | O=C(CCC[O-])OCC(F)F | 2.242 |